# Conformers, calculated (isolated molecules, atoms numbered as in the SMILES, hydrogens last, machine-learned potential, ±0.1 kcal/mol)

## CO[C@H]1CC[C@H]2CO[C@@H](C=O)[C@H](/C(=N\O)[N+](=O)[O-])[C@@H]2CCO1

conformer	shape	ΔE (kcal/mol)
1	C1-O2-C3-C4 172°; O8-C9-C10-O11 138°; C9-C12-C13-N14 156°; C13-N14-O15-H37 -178°; C12-C13-N16-O17 160°	0.00
2	C1-O2-C3-C4 175°; O8-C9-C10-O11 -2°; C9-C12-C13-N14 130°; C13-N14-O15-H37 -178°; C12-C13-N16-O17 87°; C5 on C6 equatorial; C10 on C9 axial; C13 on C12 axial; C20 on C19 equatorial	1.96
3	C1-O2-C3-C4 172°; O8-C9-C10-O11 144°; C9-C12-C13-N14 -63°; C13-N14-O15-H37 180°; C12-C13-N16-O17 33°	2.12
4	C1-O2-C3-C4 177°; O8-C9-C10-O11 151°; C9-C12-C13-N14 150°; C13-N14-O15-H37 -179°; C12-C13-N16-O17 -21°; C5 on C6 axial; C10 on C9 equatorial; C13 on C12 equatorial; C20 on C19 axial	4.13
5	C1-O2-C3-C4 177°; O8-C9-C10-O11 143°; C9-C12-C13-N14 -45°; C13-N14-O15-H37 179°; C12-C13-N16-O17 24°	4.39

## CO[C@H]1CC[C@H]2CS[C@H](OC(F)(F)F)C[C@@H]2C1

conformer	shape	ΔE (kcal/mol)
1	C1-O2-C3-C4 69°; S8-C9-O10-C11 117°; C9-O10-C11-F12 -180°; O2 on C3 axial; C7 on C6 equatorial; C15 on C16 equatorial; C5 on C6 equatorial; O10 on C9 equatorial; C17 on C16 equatorial	0.00
2	C1-O2-C3-C4 167°; S8-C9-O10-C11 114°; C9-O10-C11-F12 -178°; O2 on C3 axial; C7 on C6 equatorial; C15 on C16 equatorial; C5 on C6 equatorial; O10 on C9 equatorial; C17 on C16 equatorial	0.04
3	C1-O2-C3-C4 74°; S8-C9-O10-C11 -85°; C9-O10-C11-F12 167°; O2 on C3 axial; C7 on C6 equatorial; C15 on C16 equatorial; C5 on C6 equatorial; O10 on C9 equatorial; C17 on C16 equatorial	2.73
4	C1-O2-C3-C4 164°; S8-C9-O10-C11 -85°; C9-O10-C11-F12 47°; O2 on C3 axial; C7 on C6 equatorial; C15 on C16 equatorial; C5 on C6 equatorial; O10 on C9 equatorial; C17 on C16 equatorial	2.81
5	C1-O2-C3-C4 71°; S8-C9-O10-C11 96°; C9-O10-C11-F12 -55°	2.93

## CO[C@H]1CC[C@H]2CS[C@@H](OC(F)(F)F)C[C@H]2C1

conformer	shape	ΔE (kcal/mol)
1	C1-O2-C3-C4 75°; S8-C9-O10-C11 -113°; C9-O10-C11-F12 -61°; O2 on C3 axial; C7 on C6 equatorial; C15 on C16 axial; C5 on C6 axial; O10 on C9 equatorial; C17 on C16 equatorial	0.00
2	C1-O2-C3-C4 70°; S8-C9-O10-C11 -93°; C9-O10-C11-F12 -65°	1.38
3	C1-O2-C3-C4 166°; S8-C9-O10-C11 -93°; C9-O10-C11-F12 -65°	1.51
4	C1-O2-C3-C4 168°; S8-C9-O10-C11 85°; C9-O10-C11-F12 74°; O2 on C3 axial; C7 on C6 equatorial; C15 on C16 axial; C5 on C6 axial; O10 on C9 equatorial; C17 on C16 equatorial	2.46
5	C1-O2-C3-C4 163°; S8-C9-O10-C11 85°; C9-O10-C11-F12 -42°	4.09

## CO[C@H]1CC[C@H]2N[C@]2(C(=O)O)[C@@H](C#N)C1

conformer	shape	ΔE (kcal/mol)
1	C1-O2-C3-C4 153°; N7-C8-C9-O10 18°; C8-C9-O11-H26 176°; hydrogen bond N7-H···O10 2.19 Å	0.00
2	C1-O2-C3-C4 83°; N7-C8-C9-O10 -176°; C8-C9-O11-H26 -6°; hydrogen bond O11-H···N7 1.90 Å	0.43
3	C1-O2-C3-C4 154°; N7-C8-C9-O10 -161°; C8-C9-O11-H26 -179°	1.39
4	C1-O2-C3-C4 -61°; N7-C8-C9-O10 -177°; C8-C9-O11-H26 -5°; hydrogen bond O11-H···N7 1.89 Å	1.50
5	C1-O2-C3-C4 -63°; N7-C8-C9-O10 18°; C8-C9-O11-H26 176°; hydrogen bond N7-H···O10 2.19 Å	1.63

## CO[C@H]1CC[C@H]2N[C@@]2(C(=O)O)[C@H](C#N)C1

conformer	shape	ΔE (kcal/mol)
1	C1-O2-C3-C4 66°; N7-C8-C9-O10 -13°; C8-C9-O11-H26 -178°; hydrogen bond N7-H···O10 2.28 Å	0.00
2	C1-O2-C3-C4 82°; N7-C8-C9-O10 -21°; C8-C9-O11-H26 179°; hydrogen bond N7-H···O10 2.29 Å	0.49
3	C1-O2-C3-C4 152°; N7-C8-C9-O10 -22°; C8-C9-O11-H26 178°	0.54
4	C1-O2-C3-C4 166°; N7-C8-C9-O10 163°; C8-C9-O11-H26 -179°	0.81
5	C1-O2-C3-C4 66°; N7-C8-C9-O10 165°; C8-C9-O11-H26 -178°	1.07

## CO[C@H]1CC[C@@H]2N[C@]2(C(=O)O)[C@H](C#N)C1

conformer	shape	ΔE (kcal/mol)
1	C1-O2-C3-C4 68°; N7-C8-C9-O10 8°; C8-C9-O11-H26 179°; hydrogen bond N7-H···O10 2.29 Å	0.00
2	C1-O2-C3-C4 164°; N7-C8-C9-O10 8°; C8-C9-O11-H26 179°	0.09
3	C1-O2-C3-C4 152°; N7-C8-C9-O10 -173°; C8-C9-O11-H26 -9°; hydrogen bond O11-H···N7 1.94 Å	1.51
4	C1-O2-C3-C4 158°; N7-C8-C9-O10 15°; C8-C9-O11-H26 179°	1.74
5	C1-O2-C3-C4 82°; N7-C8-C9-O10 20°; C8-C9-O11-H26 -180°	1.92